## Calculated electron affinities of radicals (gas phase, 298.15 K, machine-learned potential, ±1.9 kJ/mol)

radical	anion	electron affinity (kJ/mol)
[N-]=[N+]=CC(=O)[CH]CN	[N-]=[N+]=CC(=O)[CH-]CN	204.4
[N-]=[N+]=CC(=O)CC[NH]	[N-]=[N+]=CC(=O)CC[NH-]	111.7
FCN1CCCC([S])C1	FCN1CCCC([S-])C1	222.1
CN(C)C(C)(C)[CH]C#N	CN(C)C(C)(C)[CH-]C#N	160.8
C[N]C(=O)NCC=O	C[N-]C(=O)NCC=O	255.1
CNC(=O)[N]CC=O	CNC(=O)[N-]CC=O	270.5
CNC(=O)N[CH]C=O	CNC(=O)N[CH-]C=O	192.1